Bond lengths and angles of CC[C@@H]1CC[C@@H]1C(=O)Nc1nnc(OC)c2ccccc12, computed (isolated molecules, atoms numbered as in the SMILES, hydrogens last)

bond	length (Å)
C1-C2	1.523
C2-C3	1.515
C3-C4	1.545
C4-C5	1.543
C5-C6	1.541
C6-C7	1.507
C7=O8	1.214
C7-N9	1.384
N9-C10	1.411
C10:N11	1.302
N11:N12	1.366
N12:C13	1.300
C13-O14	1.341
O14-C15	1.429
C13:C16	1.432
C16:C17	1.406
C17:C18	1.375
C18:C19	1.407
C19:C20	1.375
C20:C21	1.408
C6-C3	1.569
C21:C10	1.432
C21:C16	1.402
C1-H22	1.090
C1-H23	1.089
C1-H24	1.091
C2-H25	1.093
C2-H26	1.093
C3-H27	1.092
C4-H28	1.089
C4-H29	1.088
C5-H30	1.088
C5-H31	1.086
C6-H32	1.090
N9-H33	1.009
C15-H34	1.087
C15-H35	1.087
C15-H36	1.084
C17-H37	1.079
C18-H38	1.081
C19-H39	1.081
C20-H40	1.078

angle	value (degrees)
C1-C2-C3	111.3
C2-C3-C4	118.6
C2-C3-C6	120.3
C4-C3-C6	88.2
C3-C4-C5	88.9
C4-C5-C6	89.3
C5-C6-C7	112.8
C5-C6-C3	88.1
C7-C6-C3	111.1
C6-C7-O8	123.9
C6-C7-N9	113.4
O8-C7-N9	122.7
C7-N9-C10	122.8
N9-C10-N11	114.1